Calculated reaction enthalpies from bond strengths (isolated molecules, 298.15 K, bond dissociation enthalpies in kJ/mol, machine-learned potential, ±2 kJ/mol)

C#CCCC(O)C(O)O + [H][H] → C#CCCCO + OCO; broken C-C in C#CCCC(O)C(O)O 374, H-H in [H][H] 435; formed C-H in C#CCCCO 394, C-H in OCO 411; ΔH 809 - 805 = 4 kJ/mol